Calculated geometry and vibrations (isolated molecules, Å, at the energy minimum)

C=C(C)CC(=O)Oc1ccccc1, C11H12O2:

25
C11H12O2
H -5.100 -1.629 0.855
C -1.666 -0.495 -0.443
H 2.821 2.897 0.162
C -4.014 -0.108 -0.199
C -2.772 0.307 -0.668
C 3.021 0.782 -0.095
H -2.653 1.235 -1.208
H 3.890 2.120 1.337
C 1.813 0.507 -0.944
C 0.591 0.124 -0.145
C -1.766 -1.698 0.239
C -3.011 -2.100 0.707
O 0.519 0.009 1.045
H -3.101 -3.034 1.243
H 2.003 -0.300 -1.652
H -4.884 0.509 -0.373
H 1.544 1.384 -1.539
C 4.081 -0.025 -0.142
H 4.097 -0.899 -0.780
H 2.135 1.938 1.469
H 4.958 0.169 0.459
O -0.453 -0.086 -0.995
H -0.886 -2.300 0.405
C -4.135 -1.309 0.490
C 2.969 2.003 0.771

Harmonic vibrations (cm^-1): 20, 34, 54, 78, 98, 180, 190, 251, 279, 368, 396, 417, 434, 462, 504, 580, 590, 623, 680, 701, 744, 790, 819, 841, 870, 914, 919, 944, 953, 981, 1003, 1007, 1021, 1045, 1053, 1072, 1095, 1165, 1172, 1185, 1218, 1236, 1315, 1323, 1348, 1377, 1416, 1448, 1463, 1490, 1491, 1508, 1530, 1644, 1649, 1712, 1819, 3032, 3045, 3099, 3102, 3134, 3145, 3187, 3196, 3206, 3213, 3218, 3234
Zero-point energy: 534.3 kJ/mol
Entropy at 298.15 K (vibrations below 60 cm^-1 counted as 60): 465.3 J/(mol K)
Rotational constants (GHz): 2.512, 0.354, 0.342

CC(C)(C)N1CCN(F)CC1, C8H17FN2:

28
C8H17FN2
N -0.057 0.002 -0.269
H -0.970 -3.133 0.623
C -0.703 -0.999 0.614
C 1.394 -0.115 -0.356
H 0.018 1.716 1.003
H 1.893 0.141 0.590
C 0.133 2.304 -1.054
H 3.008 0.730 -1.511
H -2.708 -1.680 0.997
H 1.667 -1.133 -0.618
H -2.522 -0.825 -0.542
N 1.578 2.163 -1.082
C -2.220 -0.840 0.505
H 0.788 -1.014 2.207
H 1.479 0.531 -2.411
H -0.545 -2.470 -0.962
H 0.686 -2.660 0.298
H -0.556 0.100 2.494
H -0.791 -1.635 2.677
C -0.395 1.387 0.038
H -1.474 1.505 0.074
H -2.579 0.068 0.987
C 1.924 0.800 -1.448
H -0.305 2.029 -2.019
F 1.998 2.956 -2.205
H -0.103 3.341 -0.826
C -0.286 -0.873 2.083
C -0.353 -2.398 0.109

Harmonic vibrations (cm^-1): 30, 84, 182, 223, 236, 262, 264, 282, 291, 328, 346, 367, 389, 457, 468, 471, 507, 514, 603, 746, 825, 837, 871, 928, 943, 956, 957, 967, 998, 1044, 1049, 1055, 1095, 1121, 1157, 1158, 1215, 1221, 1250, 1266, 1297, 1302, 1319, 1337, 1361, 1377, 1392, 1399, 1404, 1419, 1429, 1485, 1491, 1493, 1499, 1504, 1505, 1513, 1517, 1522, 1534, 2961, 2963, 3019, 3022, 3036, 3040, 3044, 3109, 3113, 3114, 3115, 3117, 3119, 3121, 3126, 3133, 3134
Zero-point energy: 660.0 kJ/mol
Entropy at 298.15 K (vibrations below 60 cm^-1 counted as 60): 430.8 J/(mol K)
Rotational constants (GHz): 2.383, 0.627, 0.573

C=C[C@](N)(C#N)C[C@@H]1CO1, C7H10N2O:

20
C7H10N2O
C -1.464 1.253 -0.812
C 0.764 0.399 -0.103
H 3.555 -1.224 1.294
H -2.273 -0.113 -2.188
H -2.624 1.682 -2.502
C 1.564 -0.357 0.917
C -1.091 0.613 1.489
H 1.029 1.456 -0.046
H -0.532 -1.767 0.214
N -1.144 -1.105 -0.244
H 0.989 0.038 -1.106
H 1.456 -0.031 1.946
C -0.760 0.256 0.082
O 1.575 -1.787 0.777
C -2.162 0.919 -1.894
N -1.339 0.872 2.590
H 3.115 -1.044 -0.483
H -2.096 -1.288 0.043
C 2.787 -1.064 0.549
H -1.351 2.291 -0.524

Harmonic vibrations (cm^-1): 60, 88, 114, 141, 176, 221, 276, 310, 344, 379, 387, 456, 490, 565, 628, 686, 740, 791, 864, 879, 930, 958, 966, 1001, 1011, 1022, 1083, 1102, 1158, 1166, 1181, 1230, 1282, 1293, 1309, 1329, 1367, 1443, 1453, 1470, 1535, 1658, 1695, 2270, 3054, 3113, 3118, 3145, 3158, 3171, 3215, 3259, 3508, 3601
Zero-point energy: 429.7 kJ/mol
Entropy at 298.15 K (vibrations below 60 cm^-1 counted as 60): 417.1 J/(mol K)
Rotational constants (GHz): 2.039, 0.956, 0.792

O=Cc1nncnc1Cl, C4H2ClN3O:

11
C4H2ClN3O
N -0.499 -0.009 1.912
O 1.829 0.968 -2.017
H -2.136 -1.237 1.935
Cl -0.529 -0.855 -2.413
C -0.505 -0.521 -0.740
C -1.383 -0.791 1.302
H 2.180 1.628 -0.135
N 0.435 0.550 1.155
C 1.584 1.029 -0.840
C 0.462 0.318 -0.155
N -1.437 -1.080 -0.003

Harmonic vibrations (cm^-1): 56, 139, 194, 265, 325, 400, 402, 516, 554, 683, 717, 796, 893, 981, 1017, 1071, 1134, 1167, 1255, 1334, 1395, 1445, 1535, 1564, 1776, 2990, 3217
Zero-point energy: 166.4 kJ/mol
Entropy at 298.15 K (vibrations below 60 cm^-1 counted as 60): 363.6 J/(mol K)
Rotational constants (GHz): 2.198, 1.407, 0.858

OB(O)N1CC[C@H]2CCN[C@@H]21, C6H13BN2O2:

24
C6H13BN2O2
H 2.519 2.117 -0.762
H -2.577 0.282 -0.245
H -2.422 -1.090 0.861
C -0.015 1.125 0.601
O -1.982 -2.542 -1.674
H 0.920 -0.793 0.800
H -1.893 1.460 1.712
H 0.215 -3.140 -2.396
C -1.214 0.667 1.407
H 1.633 1.306 1.988
H 3.157 0.845 0.277
H 2.047 -0.464 -1.257
B -0.812 -1.914 -1.304
H 1.280 2.815 1.144
C 0.460 -0.175 0.007
H -0.388 1.702 -0.251
C 2.239 1.278 -0.126
C 1.303 1.733 1.040
N -0.761 -0.802 -0.443
N 1.461 0.290 -0.929
O 0.371 -2.410 -1.796
C -1.872 -0.281 0.374
H -0.903 0.113 2.294
H -2.768 -2.125 -1.324

Harmonic vibrations (cm^-1): 61, 80, 113, 129, 182, 232, 316, 360, 361, 422, 468, 487, 552, 576, 614, 632, 662, 798, 831, 874, 906, 908, 932, 954, 992, 998, 1027, 1039, 1059, 1109, 1130, 1167, 1173, 1188, 1203, 1230, 1246, 1250, 1292, 1299, 1313, 1332, 1366, 1395, 1400, 1410, 1429, 1440, 1502, 1506, 1524, 1532, 1540, 2881, 3009, 3026, 3029, 3047, 3059, 3062, 3083, 3119, 3122, 3552, 3889, 3899
Zero-point energy: 546.2 kJ/mol
Entropy at 298.15 K (vibrations below 60 cm^-1 counted as 60): 418.9 J/(mol K)
Rotational constants (GHz): 1.932, 0.861, 0.622

C[Si](C)(C)N(O)c1ccccc1, C9H15NOSi:

27
C9H15NOSi
H 2.041 1.385 -0.287
H -1.143 0.878 2.482
C -0.343 -1.815 0.785
H 0.211 -3.515 1.956
C -1.694 2.833 -0.081
H 0.086 2.140 2.548
C 1.264 2.127 -0.476
C -0.204 1.216 2.043
O -0.959 0.446 -1.996
C 1.145 -3.556 0.023
C 0.613 -1.694 -1.426
N -0.881 0.084 -0.599
H 1.660 -4.490 0.195
H 1.581 3.069 -0.025
H 0.714 -1.182 -2.370
H -1.004 -1.411 1.537
H 1.889 -3.319 -1.975
H 0.562 0.469 2.248
H -1.465 3.755 0.456
Si -0.368 1.567 0.223
H 1.190 2.273 -1.553
H -1.869 0.233 -2.218
H -2.664 2.476 0.264
C -0.194 -1.140 -0.431
C 0.336 -3.005 1.011
H -1.772 3.073 -1.141
C 1.269 -2.898 -1.195

Harmonic vibrations (cm^-1): 38, 40, 96, 136, 147, 151, 176, 194, 211, 217, 228, 248, 282, 313, 346, 416, 447, 495, 530, 623, 628, 682, 689, 700, 703, 709, 765, 772, 780, 849, 861, 869, 871, 915, 927, 984, 988, 998, 1014, 1048, 1103, 1171, 1190, 1266, 1287, 1289, 1294, 1324, 1348, 1352, 1455, 1462, 1463, 1467, 1470, 1480, 1485, 1526, 1629, 1647, 3029, 3030, 3033, 3108, 3110, 3113, 3122, 3127, 3128, 3180, 3188, 3203, 3210, 3227, 3803
Zero-point energy: 582.6 kJ/mol
Entropy at 298.15 K (vibrations below 60 cm^-1 counted as 60): 491.3 J/(mol K)
Rotational constants (GHz): 1.523, 0.536, 0.478